Relaxed molecules, computed positions (Å). Atoms in the order of the SMILES, hydrogens last

# N[C@@H]1CC[C@@H](CF)CC1

Positions:
N1 1.691 1.668 1.798
C2 1.103 0.983 0.651
C3 -0.341 1.435 0.484
C4 -1.034 0.686 -0.648
C5 -0.971 -0.824 -0.431
C6 -1.642 -1.534 -1.581
F7 -1.658 -2.908 -1.365
C8 0.475 -1.277 -0.258
C9 1.158 -0.520 0.875
H10 2.652 1.377 1.927
H11 1.708 2.668 1.644
H12 1.634 1.203 -0.287
H13 -0.374 2.512 0.300
H14 -0.862 1.255 1.427
H15 -0.546 0.928 -1.599
H16 -2.072 1.013 -0.734
H17 -1.524 -1.067 0.483
H18 -2.677 -1.211 -1.698
H19 -1.103 -1.358 -2.514
H20 0.510 -2.350 -0.075
H21 1.012 -1.096 -1.196
H22 0.664 -0.740 1.826
H23 2.197 -0.842 0.973

# OCCc1cc(O)n[nH]1

Positions:
O1 -1.969 1.495 -0.661
C2 -1.068 1.880 0.376
C3 -0.686 0.627 1.138
C4 0.124 -0.331 0.330
C5 1.307 -0.985 0.615
C6 1.553 -1.756 -0.536
O7 2.611 -2.573 -0.722
N8 0.625 -1.607 -1.462
N9 -0.247 -0.733 -0.902
H10 -2.181 2.268 -1.186
H11 -0.176 2.349 -0.046
H12 -1.552 2.589 1.052
H13 -1.602 0.148 1.488
H14 -0.109 0.909 2.018
H15 1.896 -0.923 1.511
H16 2.506 -2.970 -1.592
H17 -1.032 -0.387 -1.422

# O=C1NC(=O)[C@H](CCO)[C@H]1CCl

Positions:
O1 2.569 1.079 -1.889
C2 1.852 0.949 -0.932
N3 2.070 1.502 0.316
C4 1.083 1.229 1.244
O5 1.097 1.588 2.394
C6 0.007 0.401 0.555
C7 -0.319 -0.831 1.394
C8 -1.604 -1.519 0.997
O9 -1.478 -1.979 -0.346
C10 0.561 0.146 -0.854
C11 -0.351 0.497 -2.011
Cl12 -0.858 2.213 -1.943
H13 2.875 2.069 0.527
H14 -0.874 1.045 0.499
H15 0.506 -1.546 1.336
H16 -0.405 -0.517 2.435
H17 -2.440 -0.817 1.082
H18 -1.790 -2.358 1.671
H19 -2.251 -2.503 -0.561
H20 0.828 -0.907 -0.973
H21 0.171 0.368 -2.954
H22 -1.250 -0.107 -1.984

# O=C(O)C/C=C/C=N/F

Positions:
O1 -1.631 -2.114 -0.485
C2 -0.951 -2.076 0.504
O3 -0.722 -3.152 1.282
C4 -0.271 -0.851 1.059
C5 -0.287 0.290 0.097
C6 0.794 1.019 -0.199
C7 0.728 2.133 -1.122
N8 1.796 2.798 -1.348
F9 1.495 3.822 -2.265
H10 -1.204 -3.886 0.880
H11 0.742 -1.112 1.362
H12 -0.810 -0.589 1.973
H13 -1.236 0.516 -0.373
H14 1.758 0.805 0.244
H15 -0.204 2.398 -1.610

# C=C[C@H](OC)OC/C=C/C

Positions:
C1 -2.363 -1.193 1.922
C2 -1.038 -1.288 1.854
C3 -0.159 -0.436 0.987
O4 0.939 0.086 1.701
C5 0.574 0.927 2.783
O6 -0.934 0.571 0.403
C7 -0.238 1.294 -0.615
C8 -0.046 0.481 -1.853
C9 1.152 0.177 -2.355
C10 1.376 -0.625 -3.595
H11 -2.933 -1.856 2.557
H12 -2.897 -0.456 1.342
H13 -0.505 -2.030 2.434
H14 0.310 -1.049 0.212
H15 -0.004 0.385 3.532
H16 1.503 1.275 3.225
H17 -0.011 1.782 2.440
H18 0.726 1.639 -0.234
H19 -0.865 2.162 -0.813
H20 -0.946 0.123 -2.343
H21 2.034 0.535 -1.832
H22 1.930 -0.049 -4.337
H23 1.965 -1.517 -3.380
H24 0.431 -0.936 -4.037

# Cc1ccc(CC(N)=S)cc1

Positions:
C1 1.304 -1.810 -2.739
C2 0.681 -0.929 -1.693
C3 1.392 0.144 -1.149
C4 0.814 0.981 -0.206
C5 -0.500 0.775 0.223
C6 -1.103 1.658 1.279
C7 -0.754 1.277 2.709
N8 -0.431 -0.008 2.896
S9 -0.834 2.369 3.939
C10 -1.209 -0.296 -0.317
C11 -0.625 -1.136 -1.262
H12 2.337 -2.048 -2.488
H13 1.308 -1.315 -3.709
H14 0.754 -2.743 -2.842
H15 2.411 0.323 -1.469
H16 1.383 1.805 0.205
H17 -0.805 2.694 1.146
H18 -2.193 1.632 1.213
H19 -0.309 -0.630 2.116
H20 -0.194 -0.313 3.824
H21 -2.231 -0.469 -0.002
H22 -1.197 -1.959 -1.670